Computed geometry of FC(F)/C=C\C=C\C1CC1, C8H10F2 (isolated molecules, Å, at the energy minimum)

20
FC(F)/C=C\C=C\C1CC1
C 1.2611 -2.0092 -1.5795
C -1.1560 1.4684 2.4238
H 2.0289 0.0137 -1.8316
C 2.2226 -1.0161 -2.1184
H 1.4536 -3.0299 -1.8819
C -1.2413 -0.2509 0.5050
C -0.1731 -0.4139 -0.2890
H -1.2469 3.1948 1.0252
H -1.8402 1.9232 3.1230
F 3.4879 -1.3278 -1.7154
C -1.7009 1.0274 1.0839
H -2.7527 1.2343 0.9360
C -0.8019 2.2236 1.1741
H -0.3872 0.8500 2.8616
C 0.2233 -1.7224 -0.7807
H 0.2097 2.1296 0.8108
H -0.4005 -2.5482 -0.4577
F 2.2329 -1.0717 -3.4808
H -1.8246 -1.1288 0.7682
H 0.4053 0.4540 -0.5767

Rotational constants (GHz): 2.959, 0.473, 0.451